Reaction enthalpies from bond strengths (calculated, gas phase, 298.15 K, bond dissociation enthalpies in kcal/mol, machine-learned potential, ±0.6 kcal/mol):

COC(C)([SiH3])OC + chloromethane, CCl -> CCC([SiH3])(OC)OC + hydrogen chloride, Cl
Broken: C-H in COC(C)([SiH3])OC 100.7, C-Cl in chloromethane, CCl 83.6
Formed: C-C in CCC([SiH3])(OC)OC 88.3, H-Cl in hydrogen chloride, Cl 103.0
ΔH = 184.3 - 191.3 = -7.0 kcal/mol

C#CCC(=O)NCBr + water, O -> C#CCC(=O)NCO + hydrogen bromide, Br
Broken: C-Br in C#CCC(=O)NCBr 64.0, O-H in water, O 118.6
Formed: C-O in C#CCC(=O)NCO 92.5, Br-H in hydrogen bromide, Br 87.2
ΔH = 182.6 - 179.7 = 2.9 kcal/mol

CS(=O)(=O)c1cncc(N)c1 + chloromethane, CCl -> Cc1cncc(S(C)(=O)=O)c1 + NCl
Broken: C-N in CS(=O)(=O)c1cncc(N)c1 105.7, C-Cl in chloromethane, CCl 83.6
Formed: C-C in Cc1cncc(S(C)(=O)=O)c1 104.9, N-Cl in NCl 61.3
ΔH = 189.3 - 166.2 = 23.1 kcal/mol

CC(=O)Oc1ccc2nc(C(N)=O)[nH]c2c1 + chlorine, ClCl -> hydrogen chloride, Cl + CC(=O)Oc1ccc2nc(C(N)=O)[nH]c2c1Cl
Broken: H-C in CC(=O)Oc1ccc2nc(C(N)=O)[nH]c2c1 114.1, Cl-Cl in chlorine, ClCl 57.8
Formed: H-Cl in hydrogen chloride, Cl 103.0, C-Cl in CC(=O)Oc1ccc2nc(C(N)=O)[nH]c2c1Cl 97.1
ΔH = 171.9 - 200.1 = -28.2 kcal/mol

CC(=O)Oc1nccc([SiH3])n1 + chloromethane, CCl -> methane, C + CC(=O)Oc1nc([SiH3])cc(Cl)n1
Broken: H-C in CC(=O)Oc1nccc([SiH3])n1 106.9, C-Cl in chloromethane, CCl 83.6
Formed: H-C in methane, C 104.7, C-Cl in CC(=O)Oc1nc([SiH3])cc(Cl)n1 92.1
ΔH = 190.5 - 196.8 = -6.3 kcal/mol

O=NC(C[SiH3])c1ccncc1 + chlorine, ClCl -> O=NC(Cl)C[SiH3] + Clc1ccncc1
Broken: C-C in O=NC(C[SiH3])c1ccncc1 70.3, Cl-Cl in chlorine, ClCl 57.8
Formed: C-Cl in O=NC(Cl)C[SiH3] 51.3, C-Cl in Clc1ccncc1 96.0
ΔH = 128.1 - 147.3 = -19.2 kcal/mol

CC(C)c1nnco1 + methane, C -> isobutane, CC(C)C + c1nnco1
Broken: C-C in CC(C)c1nnco1 114.0, C-H in methane, C 104.7
Formed: C-C in isobutane, CC(C)C 88.2, C-H in c1nnco1 121.3
ΔH = 218.7 - 209.5 = 9.2 kcal/mol